Heats of reaction (computed, gas phase, 298.15 K, ±0.5 kcal/mol)

{"reaction": "CC(O)COCC(=O)O → CC(=O)COCC(=O)O + [H][H] (hydrogen)", "reaction_enthalpy_kcal_per_mol": 17.3, "delta_g_kcal_per_mol": 7.9, "log10_k": -5.8}
{"reaction": "C=CCC (1-butene) + NC(N)O → C=CCC(N)(N)O + C (methane)", "reaction_enthalpy_kcal_per_mol": -8.2, "delta_g_kcal_per_mol": -5.8, "log10_k": 4.2}
{"reaction": "CP(C)C1CS1=O + O (water) → CP(C)C1CS1 + OO (hydrogen peroxide)", "reaction_enthalpy_kcal_per_mol": 49.5, "delta_g_kcal_per_mol": 48.9, "log10_k": -35.9}